# Computed proton affinities of CP(C)C1CCC2CNC2S1 (gas phase, 298.15 K, from a machine-learned potential, ±2 kJ/mol)

ion formed: atom | proton affinity (kJ/mol)
- C[PH+](C)C1CCC2CNC2S1: P | 959
- CP(C)C1CCC2C[NH2+]C2S1: N | 949
- CP(C)C1CCC2CNC2[SH+]1: S | 877